## Conformers of C/C=N/C(=O)CC(F)F (computed, isolated molecules, atoms numbered as in the SMILES, hydrogens last, ±0.004 eV)

conformer	shape	relative energy (eV)
1	C2-N3-C4-O5 -47°; N3-C4-C6-C7 -163°; C4-C6-C7-F8 -172°	0.000
2	C2-N3-C4-O5 -50°; N3-C4-C6-C7 -40°; C4-C6-C7-F8 -177°	0.014
3	C2-N3-C4-O5 49°; N3-C4-C6-C7 -166°; C4-C6-C7-F8 -169°	0.027
4	C2-N3-C4-O5 -63°; N3-C4-C6-C7 -68°; C4-C6-C7-F8 -46°	0.088